Calculated conformers (isolated molecules, atoms numbered as in the SMILES, hydrogens last, from a machine-learned potential, ±0.004 eV):

**OCCC(=S)OCF**

conformer: shape, relative energy (eV)
1: H9-O1-C2-C3 51°; O1-C2-C3-C4 -73°; C2-C3-C4-S5 85°; C3-C4-O6-C7 173°; C4-O6-C7-F8 -80°, 0.000
2: H9-O1-C2-C3 46°; O1-C2-C3-C4 -73°; C2-C3-C4-S5 78°; C3-C4-O6-C7 178°; C4-O6-C7-F8 81°, 0.005
3: H9-O1-C2-C3 -56°; O1-C2-C3-C4 75°; C2-C3-C4-S5 109°; C3-C4-O6-C7 176°; C4-O6-C7-F8 -82°, 0.017
4: H9-O1-C2-C3 -58°; O1-C2-C3-C4 -56°; C2-C3-C4-S5 -78°; C3-C4-O6-C7 -175°; C4-O6-C7-F8 179°, 0.046
5: H9-O1-C2-C3 178°; O1-C2-C3-C4 178°; C2-C3-C4-S5 99°; C3-C4-O6-C7 175°; C4-O6-C7-F8 -81°, 0.052

15
OCCC(=S)OCF conformer 1, 0.000 eV
O 0.9022 -2.3845 0.6216
C 0.6952 -1.1890 1.3357
C -0.6648 -0.5428 1.0360
C -0.6520 0.0552 -0.3341
S -0.9729 -0.7597 -1.7058
O -0.2598 1.3458 -0.2610
C -0.0436 2.0514 -1.4543
F 1.1828 1.7292 -1.9506
H 0.7238 -2.2185 -0.3094
H 0.7271 -1.4562 2.3895
H 1.4922 -0.4645 1.1435
H -1.4364 -1.3056 1.0972
H -0.8537 0.2446 1.7652
H -0.0437 3.1004 -1.1792
H -0.7964 1.7945 -2.1943

15
OCCC(=S)OCF conformer 2, 0.005 eV
O 1.3804 2.2541 -0.5999
C 0.1407 1.9810 0.0088
C 0.1998 0.8038 0.9903
C 0.3076 -0.4916 0.2484
S 1.6794 -1.0644 -0.4171
O -0.9078 -1.0692 0.1536
C -1.0280 -2.2746 -0.5572
F -0.6449 -3.3077 0.2410
H 1.7616 1.4194 -0.8942
H -0.6371 1.7929 -0.7386
H -0.1343 2.8774 0.5602
H 1.0684 0.9296 1.6320
H -0.7073 0.7910 1.5929
H -0.3943 -2.2631 -1.4394
H -2.0843 -2.3788 -0.7808

15
OCCC(=S)OCF conformer 3, 0.017 eV
O 0.7668 0.2982 2.0796
C 0.7923 -0.9670 1.4567
C -0.4377 -1.2462 0.5848
C -0.3900 -0.4835 -0.7022
S -0.1362 -1.1274 -2.1676
O -0.5489 0.8433 -0.4426
C -0.4518 1.7539 -1.5050
F 0.8627 2.0209 -1.7453
H 0.6688 0.9645 1.3960
H 0.8139 -1.6971 2.2626
H 1.6988 -1.0980 0.8581
H -1.3296 -0.9579 1.1433
H -0.4825 -2.3060 0.3493
H -0.8930 1.3396 -2.4068
H -0.9335 2.6628 -1.1609

15
OCCC(=S)OCF conformer 4, 0.046 eV
O 1.2922 -1.6562 0.4008
C 1.5690 -0.9397 -0.7862
C 1.0043 0.4790 -0.7606
C -0.4706 0.4492 -0.4894
S -1.6051 0.0885 -1.6024
O -0.7133 0.7099 0.7947
C -2.0555 0.6069 1.2317
F -2.0148 0.8916 2.5538
H 1.6627 -1.1764 1.1444
H 2.6432 -0.8921 -0.9819
H 1.0962 -1.5011 -1.5890
H 1.4985 1.0649 0.0156
H 1.1809 0.9465 -1.7272
H -2.4140 -0.4085 1.0801
H -2.6737 1.3374 0.7156

**OCCCC(=S)OCC(F)F**

1: H12-O1-C2-C3 154°; O1-C2-C3-C4 -73°; C2-C3-C4-C5 64°; C3-C4-C5-S6 78°; C4-C5-O7-C8 176°, 0.000
2: H12-O1-C2-C3 165°; O1-C2-C3-C4 -61°; C2-C3-C4-C5 -62°; C3-C4-C5-S6 -83°; C4-C5-O7-C8 -174°, 0.024
3: H12-O1-C2-C3 69°; O1-C2-C3-C4 61°; C2-C3-C4-C5 -176°; C3-C4-C5-S6 -101°; C4-C5-O7-C8 -177°, 0.046
4: H12-O1-C2-C3 67°; O1-C2-C3-C4 59°; C2-C3-C4-C5 -178°; C3-C4-C5-S6 99°; C4-C5-O7-C8 177°, 0.052
5: H12-O1-C2-C3 -169°; O1-C2-C3-C4 63°; C2-C3-C4-C5 63°; C3-C4-C5-S6 -122°; C4-C5-O7-C8 -180°, 0.060

**OCCCC(=S)OCC1CCC1**

1: H13-O1-C2-C3 75°; O1-C2-C3-C4 -55°; C2-C3-C4-C5 -54°; C3-C4-C5-S6 -86°; C4-C5-O7-C8 -177°, 0.000
2: H13-O1-C2-C3 82°; O1-C2-C3-C4 -72°; C2-C3-C4-C5 64°; C3-C4-C5-S6 -114°; C4-C5-O7-C8 -175°, 0.011
3: H13-O1-C2-C3 177°; O1-C2-C3-C4 62°; C2-C3-C4-C5 63°; C3-C4-C5-S6 77°; C4-C5-O7-C8 176°, 0.027
4: H13-O1-C2-C3 -67°; O1-C2-C3-C4 -61°; C2-C3-C4-C5 176°; C3-C4-C5-S6 100°; C4-C5-O7-C8 177°, 0.055
5: H13-O1-C2-C3 -178°; O1-C2-C3-C4 178°; C2-C3-C4-C5 62°; C3-C4-C5-S6 -114°; C4-C5-O7-C8 -174°, 0.062

**OCCCC(=S)OCCCl**

1: H11-O1-C2-C3 -136°; O1-C2-C3-C4 77°; C2-C3-C4-C5 -61°; C3-C4-C5-S6 -85°; C4-C5-O7-C8 -171°, 0.000
2: H11-O1-C2-C3 -168°; O1-C2-C3-C4 63°; C2-C3-C4-C5 63°; C3-C4-C5-S6 -125°; C4-C5-O7-C8 -178°, 0.016
3: H11-O1-C2-C3 67°; O1-C2-C3-C4 61°; C2-C3-C4-C5 -177°; C3-C4-C5-S6 -100°; C4-C5-O7-C8 -174°, 0.023
4: H11-O1-C2-C3 -65°; O1-C2-C3-C4 -62°; C2-C3-C4-C5 175°; C3-C4-C5-S6 100°; C4-C5-O7-C8 175°, 0.024
5: H11-O1-C2-C3 -179°; O1-C2-C3-C4 62°; C2-C3-C4-C5 178°; C3-C4-C5-S6 -96°; C4-C5-O7-C8 -178°, 0.039

**OCCCC(=S)OCCO**

1: H11-O1-C2-C3 -54°; O1-C2-C3-C4 -60°; C2-C3-C4-C5 69°; C3-C4-C5-S6 64°; C4-C5-O7-C8 175°; hydrogen bond O10-H···O1 1.95 Å, 0.000
2: H11-O1-C2-C3 58°; O1-C2-C3-C4 61°; C2-C3-C4-C5 -64°; C3-C4-C5-S6 140°; C4-C5-O7-C8 169°; hydrogen bond O1-H···O10 2.06 Å, 0.088
3: H11-O1-C2-C3 72°; O1-C2-C3-C4 -55°; C2-C3-C4-C5 -54°; C3-C4-C5-S6 -91°; C4-C5-O7-C8 -178°, 0.117
4: H11-O1-C2-C3 -179°; O1-C2-C3-C4 62°; C2-C3-C4-C5 179°; C3-C4-C5-S6 -96°; C4-C5-O7-C8 -175°, 0.146
5: H11-O1-C2-C3 178°; O1-C2-C3-C4 179°; C2-C3-C4-C5 -179°; C3-C4-C5-S6 -102°; C4-C5-O7-C8 -178°, 0.149

**OCCCC(=S)OCCc1ccccc1**

1: H16-O1-C2-C3 -77°; O1-C2-C3-C4 56°; C2-C3-C4-C5 52°; C3-C4-C5-S6 -109°; C4-C5-O7-C8 -173°, 0.000
2: H16-O1-C2-C3 161°; O1-C2-C3-C4 -75°; C2-C3-C4-C5 64°; C3-C4-C5-S6 80°; C4-C5-O7-C8 171°, 0.019
3: H16-O1-C2-C3 72°; O1-C2-C3-C4 -55°; C2-C3-C4-C5 -55°; C3-C4-C5-S6 -94°; C4-C5-O7-C8 -177°, 0.034
4: H16-O1-C2-C3 -79°; O1-C2-C3-C4 54°; C2-C3-C4-C5 56°; C3-C4-C5-S6 -98°; C4-C5-O7-C8 -177°, 0.042
5: H16-O1-C2-C3 -80°; O1-C2-C3-C4 70°; C2-C3-C4-C5 -68°; C3-C4-C5-S6 115°; C4-C5-O7-C8 176°, 0.066